Tautomeric equilibria, calculated (gas phase, 298.15 K, machine-learned potential, ±1.5 kJ/mol)

tautomer A: tautomer B; ΔH (A to B) (kJ/mol); ΔG (A to B) (kJ/mol); B at equilibrium (%)
CC(=O)c1ccnnn1: C=C(O)c1ccnnn1; 32; 35; <1
CC(=O)c1ccsn1: C=C(O)c1ccsn1; 38; 42; <1
CC(=O)c1cncnn1: C=C(O)c1cncnn1; 34; 37; <1
CC(=O)c1cnn[nH]1: CC(O)=C1C=NN=N1; 82; 83; <1
CC(=O)c1cnn[nH]1: CC(=O)c1c[nH]nn1; -1; -1; 62
CC(=O)c1cnn[nH]1: C=C(O)c1c[nH]nn1; 46; 49; <1
CC(=O)c1cnn[nH]1: C=C(O)c1cn[nH]n1; 33; 36; <1
CC(=O)c1cnncn1: C=C(O)c1cnncn1; 28; 32; <1
CC(=O)c1cnoc1: C=C(O)c1cnoc1; 51; 53; <1
CC(=O)c1cnsc1: C=C(O)c1cnsc1; 48; 50; <1
CC(=O)c1cnsn1: C=C(O)c1cnsn1; 39; 42; <1
CC(=O)c1conn1: C=C(O)c1conn1; 47; 49; <1
CC(=O)c1csnn1: C=C(O)c1csnn1; 46; 48; <1
CC(=O)c1nc[nH]n1: CC(O)=C1N=CN=N1; 76; 78; <1
CC(=O)c1nc[nH]n1: C=C(O)c1nnc[nH]1; 49; 52; <1
CC(=O)c1nc[nH]n1: CC(=O)c1nnc[nH]1; 1; 0; 49
CC(=O)c1nc[nH]n1: CC(=O)C1N=CN=N1; 125; 124; <1
CC(=O)c1ncc(C)o1: C=C(O)c1ncc(C)o1; 32; 36; <1
CC(=O)c1ncc(C)o1: C=c1cnc(=C(C)O)o1; 92; 96; <1